Computed bond lengths and angles of CN(C)[C@@H]1CCC(=O)[C@@H](CO)C1 (isolated molecules, atoms numbered as in the SMILES, hydrogens last)

bond: length (Å)
C1-N2: 1.455
N2-C3: 1.455
N2-C4: 1.467
C4-C5: 1.529
C5-C6: 1.532
C6-C7: 1.507
C7=O8: 1.216
C7-C9: 1.516
C9-C10: 1.520
C10-O11: 1.415
C9-C12: 1.535
C12-C4: 1.528
C1-H13: 1.101
C1-H14: 1.088
C1-H15: 1.087
C3-H16: 1.101
C3-H17: 1.087
C3-H18: 1.088
C4-H19: 1.104
C5-H20: 1.088
C5-H21: 1.092
C6-H22: 1.088
C6-H23: 1.093
C9-H24: 1.096
C10-H25: 1.090
C10-H26: 1.093
O11-H27: 0.962
C12-H28: 1.089
C12-H29: 1.091

angle: value (degrees)
C1-N2-C3: 109.0
C1-N2-C4: 111.5
C3-N2-C4: 111.5
N2-C4-C5: 111.3
N2-C4-C12: 111.5
C5-C4-C12: 107.5
C4-C5-C6: 111.1
C5-C6-C7: 110.0
C6-C7-O8: 122.2
C6-C7-C9: 115.7
O8-C7-C9: 122.1
C7-C9-C10: 111.4
C7-C9-C12: 109.2
C10-C9-C12: 112.7